Geometry and vibrations, calculated (gas phase, Å, at the energy minimum)

**O/C=C\Br, C2H3BrO**

Frequencies (harmonic, cm-1): 193, 395, 537, 553, 699, 762, 916, 1074, 1207, 1333, 1387, 1689, 3218, 3270, 3740
Zero-point energy: 125.4 kJ/mol
Entropy at 298.15 K (vibrations below 60 cm^-1 counted as 60): 297.8 J/(mol K)
Rotational constants (GHz): 14.782, 2.626, 2.230

7
O/C=C\Br C2H3BrO
O 0.318 -1.051 -1.064
C -0.473 -0.130 -0.482
C -0.184 0.593 0.598
Br 1.471 0.383 1.473
H 1.142 -1.102 -0.563
H -1.421 -0.011 -0.985
H -0.853 1.318 1.025

**O/C=C\C(F)F, C3H4F2O**

Frequencies (harmonic, cm-1): 37, 241, 287, 404, 486, 578, 641, 746, 830, 939, 987, 1032, 1096, 1168, 1263, 1378, 1389, 1430, 1470, 1725, 3102, 3206, 3224, 3804
Zero-point energy: 188.2 kJ/mol
Entropy at 298.15 K (vibrations below 60 cm^-1 counted as 60): 323.6 J/(mol K)
Rotational constants (GHz): 6.769, 2.599, 2.095

10
O/C=C\C(F)F C3H4F2O
O -1.638 1.021 -0.449
C -0.704 0.979 0.518
C 0.370 0.188 0.610
C 0.794 -0.856 -0.353
F -0.010 -0.867 -1.469
F 0.695 -2.097 0.197
H -1.427 0.359 -1.115
H -0.904 1.709 1.289
H 1.006 0.305 1.475
H 1.818 -0.742 -0.705

**O/C=C/[C@@H]1CO1, C4H6O2**

Frequencies (harmonic, cm-1): 110, 187, 200, 408, 432, 467, 638, 808, 810, 892, 970, 980, 1059, 1103, 1136, 1165, 1178, 1259, 1284, 1331, 1393, 1438, 1524, 1726, 3110, 3124, 3158, 3210, 3229, 3826
Zero-point energy: 252.1 kJ/mol
Entropy at 298.15 K (vibrations below 60 cm^-1 counted as 60): 324.2 J/(mol K)
Rotational constants (GHz): 11.503, 1.943, 1.844

12
O/C=C/[C@@H]1CO1 C4H6O2
O -0.149 -2.725 0.426
C 0.073 -1.387 0.513
C -0.678 -0.429 -0.029
C -0.343 1.004 0.120
C 0.787 1.619 -0.586
O 0.868 1.306 0.807
H -0.937 -2.879 -0.101
H 0.954 -1.159 1.093
H -1.572 -0.675 -0.591
H -1.168 1.657 0.387
H 0.772 2.678 -0.813
H 1.393 0.991 -1.226

**O/C=C\[C@@H]1CO1, C4H6O2**

Frequencies (harmonic, cm-1): 81, 248, 289, 406, 540, 731, 753, 774, 781, 876, 946, 970, 1039, 1092, 1110, 1163, 1182, 1259, 1280, 1390, 1440, 1472, 1524, 1715, 3118, 3142, 3198, 3217, 3220, 3634
Zero-point energy: 254.7 kJ/mol
Entropy at 298.15 K (vibrations below 60 cm^-1 counted as 60): 317.5 J/(mol K)
Rotational constants (GHz): 7.124, 3.054, 2.437

12
O/C=C\[C@@H]1CO1 C4H6O2
O 1.705 0.510 1.128
C 1.660 -0.294 0.045
C 0.561 -0.783 -0.544
C -0.826 -0.506 -0.119
C -1.419 0.833 -0.211
O -0.996 0.314 1.059
H 0.789 0.654 1.414
H 2.645 -0.532 -0.329
H 0.693 -1.436 -1.393
H -1.512 -1.344 -0.148
H -0.809 1.641 -0.594
H -2.491 0.944 -0.309

**O/C=C/CF, C3H5FO**

Frequencies (harmonic, cm-1): 111, 206, 303, 434, 470, 572, 825, 960, 973, 1021, 1131, 1165, 1253, 1293, 1345, 1390, 1430, 1519, 1726, 3061, 3113, 3165, 3205, 3823
Zero-point energy: 206.3 kJ/mol
Entropy at 298.15 K (vibrations below 60 cm^-1 counted as 60): 310.0 J/(mol K)
Rotational constants (GHz): 21.208, 2.148, 2.121

10
O/C=C/CF C3H5FO
O -1.357 -1.723 -0.830
C -0.565 -0.965 -0.036
C -0.065 0.236 -0.327
C 0.781 0.968 0.645
F 2.097 1.055 0.186
H -1.496 -1.266 -1.663
H -0.374 -1.453 0.910
H -0.264 0.700 -1.285
H 0.440 1.992 0.792
H 0.803 0.456 1.607

**O/C=C\CF, C3H5FO**

Frequencies (harmonic, cm-1): 21, 242, 397, 402, 602, 719, 811, 900, 965, 1016, 1046, 1121, 1253, 1267, 1380, 1435, 1455, 1519, 1735, 3054, 3098, 3192, 3218, 3798
Zero-point energy: 207.2 kJ/mol
Entropy at 298.15 K (vibrations below 60 cm^-1 counted as 60): 310.0 J/(mol K)
Rotational constants (GHz): 8.720, 4.361, 2.961

10
O/C=C\CF C3H5FO
O -1.536 1.234 -0.024
C -0.292 1.167 0.504
C 0.605 0.186 0.378
C 0.461 -1.087 -0.383
F -0.790 -1.174 -1.007
H -1.691 0.432 -0.533
H -0.062 2.046 1.088
H 1.552 0.321 0.880
H 1.208 -1.168 -1.172
H 0.544 -1.956 0.269